Calculated positions (Å) and forces (kJ/mol/Å, ±0.9), distorted molecules. Atoms in the order of the SMILES, hydrogens last

COC(=O)BCOC(F)(F)F

Energy above the relaxed shape: 449.2 kJ/mol

atom x y z Fx Fy Fz
C1 1.096 -1.187 -2.842 -354.4 23.0 -465.5
O2 0.921 -0.435 -1.675 1050.9 -515.1 -299.0
C3 -0.170 -0.065 -1.553 -434.3 616.4 947.6
O4 -1.169 -0.118 -2.084 -674.9 -136.1 -577.7
B5 -0.233 0.667 -0.188 -77.1 344.1 67.0
C6 -0.938 -0.035 0.939 -156.5 483.9 170.5
O7 -1.219 0.870 2.433 310.8 -279.4 -233.9
C8 0.012 0.735 3.112 -437.4 382.2 265.0
F9 1.005 1.329 2.505 68.1 -82.3 -43.4
F10 -0.255 1.544 4.270 65.7 -91.4 -149.9
F11 0.313 -0.417 3.653 43.2 -69.5 -116.2
H12 0.879 -0.348 -3.780 77.9 -268.0 227.2
H13 0.236 -2.092 -2.991 250.8 247.4 63.7
H14 2.078 -1.499 -2.818 174.9 -92.1 -33.6
H15 -0.038 1.889 -0.121 12.5 -106.6 -11.2
H16 -1.884 -0.350 0.633 -176.4 -15.9 -20.0
H17 -0.481 -0.807 1.306 256.3 -440.5 209.3

Cc1ccc([C@H]2C=CCOO2)cc1

Energy above the relaxed shape: 159.9 kJ/mol

atom x y z Fx Fy Fz
C1 -2.516 -3.397 0.148 -80.9 -200.2 61.6
C2 -1.777 -2.127 0.206 191.4 83.0 -67.6
C3 -0.591 -1.918 -0.592 -256.5 -478.8 -34.2
C4 0.108 -0.823 -0.566 310.6 565.0 45.2
C5 -0.341 0.291 0.304 13.8 -240.4 -140.6
C6 0.423 1.560 0.310 318.6 -3.9 255.9
C7 2.007 1.405 0.587 -359.4 -117.9 9.9
C8 2.860 1.951 -0.214 234.3 68.2 5.2
C9 2.430 2.937 -1.193 -284.2 115.1 51.0
O10 0.968 3.391 -0.978 294.6 -76.9 39.3
O11 0.314 2.150 -0.893 -227.3 -24.3 -296.2
C12 -1.507 0.075 1.074 332.3 365.4 -39.0
C13 -2.130 -1.090 1.058 -289.7 -367.5 22.1
H14 -1.965 -4.256 -0.296 7.4 73.8 36.2
H15 -3.422 -3.367 -0.457 -7.7 41.9 -6.9
H16 -2.874 -3.751 1.158 46.8 48.1 -84.4
H17 -0.232 -2.763 -1.226 -48.5 64.5 51.1
H18 1.089 -0.690 -1.209 -210.7 -21.9 141.3
H19 0.088 2.195 1.110 -60.6 48.5 45.1
H20 2.300 0.696 1.296 35.0 -83.2 112.5
H21 3.951 1.748 -0.069 -95.8 31.6 -36.0
H22 2.882 3.874 -1.145 120.8 137.2 24.8
H23 2.484 2.576 -2.165 -0.3 -61.3 -182.5
H24 -1.772 0.905 1.716 -35.1 -14.0 12.0
H25 -3.006 -1.311 1.697 51.0 48.2 -25.9

O=C1OC[C@H](F)[C@H]1[C@H]1CO1

Energy above the relaxed shape: 36.6 kJ/mol

atom x y z Fx Fy Fz
O1 -2.175 1.847 -0.216 -3.3 2.4 1.8
C2 -1.301 1.123 -0.586 4.9 -0.9 -3.8
O3 -0.595 1.336 -1.719 -0.6 -1.7 1.5
C4 0.459 0.370 -1.844 -0.1 1.0 -2.0
C5 0.091 -0.782 -0.928 1.6 -1.5 -1.5
F6 -0.669 -1.707 -1.634 0.1 -0.4 0.2
C7 -0.787 -0.127 0.118 -3.5 -1.2 2.0
C8 -0.065 0.274 1.381 6.2 -1.7 -4.1
C9 0.893 -0.603 2.045 -97.4 -73.9 -610.3
O10 1.341 0.506 1.253 -3.2 7.9 -5.4
H11 0.513 0.056 -2.881 -0.4 0.2 0.5
H12 1.394 0.828 -1.529 0.8 0.1 0.8
H13 0.965 -1.298 -0.541 -1.1 1.1 0.0
H14 -1.638 -0.760 0.369 1.0 1.1 -0.6
H15 -0.587 1.013 1.978 0.4 -0.3 0.1
H16 1.038 -0.509 2.980 98.5 67.7 629.2
H17 1.107 -1.579 1.627 -3.7 0.1 -8.6

C=C(/C=C\CCl)CF

Energy above the relaxed shape: 30.0 kJ/mol

atom x y z Fx Fy Fz
C1 0.976 1.765 -1.394 -87.6 -270.2 209.6
C2 0.407 0.835 -0.552 -27.4 147.9 -77.9
C3 0.856 -0.539 -0.573 136.1 116.5 -107.3
C4 0.456 -1.579 0.120 53.8 -293.8 2.6
C5 -0.567 -1.669 1.154 -105.8 -110.4 71.9
Cl6 -2.200 -2.177 0.430 57.6 15.3 18.1
C7 -0.779 1.268 0.283 58.9 115.0 -62.2
F8 -0.436 1.355 1.627 1.2 -1.1 6.2
H9 1.807 1.521 -1.967 120.1 -53.5 -100.4
H10 0.684 2.747 -1.399 -83.9 203.3 3.2
H11 1.695 -0.689 -1.264 -36.7 -10.6 16.9
H12 0.936 -2.583 -0.121 -55.6 141.5 27.4
H13 -0.783 -0.769 1.687 1.6 41.7 17.9
H14 -0.350 -2.476 1.884 -8.5 55.0 -52.6
H15 -1.096 2.267 -0.056 21.1 -23.2 27.8
H16 -1.633 0.637 0.190 -44.7 -73.5 -1.1